A distorted molecule, calculated positions (Å), displacements from the relaxed shape (Å), forces (eV/Å, ±0.009) and work on the way back, half of force times distance (eV). Atoms in the order of the SMILES, hydrogens last

## NC/C(=N/O)c1ccco1

Positions:
N1 -2.427 -0.891 -0.602
C2 -1.762 -0.797 0.693
C3 -0.686 0.259 0.777
N4 -0.978 1.279 1.503
O5 0.040 2.240 1.512
C6 0.315 -0.080 0.074
C7 1.684 0.781 -0.196
C8 2.505 -0.019 -1.044
C9 1.811 -1.161 -1.275
O10 0.618 -1.136 -0.636
H11 -2.828 0.004 -0.849
H12 -1.754 -1.125 -1.321
H13 -2.504 -0.563 1.453
H14 -1.336 -1.771 0.928
H15 -0.324 2.908 2.097
H16 1.897 1.754 0.200
H17 3.479 0.222 -1.428
H18 2.020 -2.049 -1.843

Displacements:
N1 0.000 0.000 0.000
C2 0.000 0.000 0.000
C3 0.000 0.000 0.000
N4 0.000 0.000 0.000
O5 0.000 0.000 0.000
C6 -0.227 -0.144 0.045
C7 0.000 0.000 0.000
C8 0.000 0.000 0.000
C9 0.000 0.000 0.000
O10 0.000 0.000 0.000
H11 0.000 0.000 0.000
H12 0.000 0.000 0.000
H13 0.000 0.000 0.000
H14 0.000 0.000 0.000
H15 0.000 0.000 0.000
H16 0.000 0.000 0.000
H17 0.000 0.000 0.000
H18 0.000 0.000 0.000

Forces:
N1 0.029 -0.021 0.002
C2 -0.998 -0.013 0.470
C3 -6.932 -0.635 3.260
N4 -0.003 0.791 0.423
O5 0.105 -0.058 -0.090
C6 14.473 4.316 -5.243
C7 -2.976 -2.067 0.470
C8 -0.929 1.060 1.048
C9 -0.672 0.126 0.424
O10 -1.730 -3.492 -0.931
H11 -0.006 0.009 0.001
H12 -0.042 -0.006 -0.017
H13 -0.089 -0.091 0.012
H14 -0.007 -0.006 0.002
H15 -0.031 0.011 0.021
H16 -0.042 0.055 0.056
H17 -0.001 0.029 0.017
H18 -0.150 -0.007 0.073

Work:
N1 0.000
C2 0.000
C3 0.000
N4 0.000
O5 0.000
C6 2.071
C7 0.000
C8 0.000
C9 0.000
O10 0.000
H11 0.000
H12 0.000
H13 0.000
H14 0.000
H15 0.000
H16 0.000
H17 0.000
H18 0.000

Sum of the work: 2.071 eV. Energy above the relaxed shape: 2.255 eV